Proton affinities of CS(=O)(=O)C(=O)C=CCO (computed, gas phase, 298.15 K, machine-learned potential, ±0.5 kcal/mol):

ion formed: atom, proton affinity (kcal/mol)
CS(=O)(=[OH+])C(=O)C=CCO: O, 198.1
CS(=O)(=O)C(=O)C=CC[OH2+]: O, 196.4
CS(=O)(=O)C(=[OH+])C=CCO: O, 192.3